## Bond dissociation enthalpies, computed (isolated molecules, 298.15 K, ±0.6 kcal/mol)

### C#Cc1cc(F)cc(-c2ccccc2)c1

bond,radicals formed,bond dissociation enthalpy (kcal/mol)
C-C,[C]#C + Fc1c[c]cc(-c2ccccc2)c1,139.5
C-F,C#Cc1c[c]cc(-c2ccccc2)c1 + [F],126.3
C-C,C#Cc1c[c]cc(F)c1 + [c]1ccccc1,118.5
C-H,[C]#Cc1cc(F)cc(-c2ccccc2)c1 + [H],131.4
C-H,C#Cc1[c]c(F)cc(-c2ccccc2)c1 + [H],116.9
C-H,C#Cc1cc(F)[c]c(-c2ccccc2)c1 + [H],115.4
C-H,C#Cc1cc(F)cc(-c2[c]cccc2)c1 + [H],112.6
C-H,C#Cc1cc(F)cc(-c2c[c]ccc2)c1 + [H],112.8
C-H,C#Cc1cc(F)cc(-c2cc[c]cc2)c1 + [H],113.1
C-H,C#Cc1[c]c(-c2ccccc2)cc(F)c1 + [H],114.7

### C#Cc1cc(NC(C)=O)cc(C(=O)O)c1

bond,radicals formed,bond dissociation enthalpy (kcal/mol)
C-C,[C]#C + CC(=O)Nc1c[c]cc(C(=O)O)c1,139.2
C-N,C#Cc1c[c]cc(C(=O)O)c1 + CC([NH])=O,110.3
C-N,C#Cc1cc([NH])cc(C(=O)O)c1 + C[C]=O,84.5
C-C,C#Cc1cc(N[C]=O)cc(C(=O)O)c1 + [CH3],88.5
C-C,C#Cc1c[c]cc(NC(C)=O)c1 + O=[C]O,106.7
C-O,C#Cc1cc([C]=O)cc(NC(C)=O)c1 + [OH],110.0
C-H,[C]#Cc1cc(NC(C)=O)cc(C(=O)O)c1 + [H],131.6
C-H,C#Cc1[c]c(NC(C)=O)cc(C(=O)O)c1 + [H],115.1
N-H,C#Cc1cc([N]C(C)=O)cc(C(=O)O)c1 + [H],98.2
C-H,C#Cc1cc(NC([CH2])=O)cc(C(=O)O)c1 + [H],98.0
C-H,C#Cc1cc(NC(C)=O)[c]c(C(=O)O)c1 + [H],114.8
O-H,C#Cc1cc(NC(C)=O)cc(C([O])=O)c1 + [H],110.0
C-H,C#Cc1[c]c(C(=O)O)cc(NC(C)=O)c1 + [H],115.9

### C#Cc1cc(O)cc(C=O)c1

bond,radicals formed,bond dissociation enthalpy (kcal/mol)
C-C,[C]#C + O=Cc1c[c]cc(O)c1,139.5
C-O,C#Cc1c[c]cc(C=O)c1 + [OH],112.1
C-C,C#Cc1c[c]cc(O)c1 + [CH]=O,99.3
C-H,[C]#Cc1cc(O)cc(C=O)c1 + [H],131.8
C-H,C#Cc1[c]c(O)cc(C=O)c1 + [H],115.3
O-H,C#Cc1cc([O])cc(C=O)c1 + [H],90.2
C-H,C#Cc1cc(O)[c]c(C=O)c1 + [H],115.4
C-H,C#Cc1cc(O)cc([C]=O)c1 + [H],91.6
C-H,C#Cc1[c]c(C=O)cc(O)c1 + [H],115.7